# Calculated proton affinities of Cc1ccnc(O)c1 (gas phase, 298.15 K, ±1.9 kJ/mol)

ion formed: atom; proton affinity (kJ/mol)
Cc1cc[nH+]c(O)c1: N; 930.1
Cc1ccnc([OH2+])c1: O; 746.9